**Conformers of NS(=O)(=O)[C@@H]1CNC[C@@H](C(=O)N[C@@H]2C[C@H]3CCC[C@@H]32)C1 (computed, gas phase, atoms numbered as in the SMILES, hydrogens last, ±0.1 kcal/mol)**

conformer,shape,ΔE (kcal/mol)
1,H21-N1-S2-O3 121°; N1-S2-C5-C6 -173°; C8-C9-C10-O11 59°; C9-C10-N12-C13 -177°; C10-N12-C13-C14 -76°; S2 on C5 equatorial; C10 on C9 axial,0.00
2,H21-N1-S2-O3 -5°; N1-S2-C5-C6 -175°; C8-C9-C10-O11 75°; C9-C10-N12-C13 179°; C10-N12-C13-C14 -75°; S2 on C5 axial; C10 on C9 equatorial,0.20
3,H21-N1-S2-O3 135°; N1-S2-C5-C6 -71°; C8-C9-C10-O11 34°; C9-C10-N12-C13 -1°; C10-N12-C13-C14 171°; S2 on C5 axial; C10 on C9 equatorial,0.20
4,H21-N1-S2-O3 122°; N1-S2-C5-C6 -175°; C8-C9-C10-O11 117°; C9-C10-N12-C13 -177°; C10-N12-C13-C14 -74°; S2 on C5 equatorial; C10 on C9 axial,0.85
5,H21-N1-S2-O3 132°; N1-S2-C5-C6 -62°; C8-C9-C10-O11 53°; C9-C10-N12-C13 4°; C10-N12-C13-C14 -76°; S2 on C5 equatorial; C10 on C9 axial; hydrogen bond N7-H···O11 2.28 Å,1.90